**Acidities, calculated (isolated molecules, 298.15 K, ±0.5 kcal/mol)**

O=[N+]([O-])COC=Cc1ccc(C(F)(F)F)cc1:

| ion formed | atom | deprotonation enthalpy (kcal/mol) |
| --- | --- | --- |
| O=[N+]([O-])[CH-]OC=Cc1ccc(C(F)(F)F)cc1 | C | 343.3 |

O=[N+]([O-])COC=Cc1ccco1:

| ion formed | atom | deprotonation enthalpy (kcal/mol) |
| --- | --- | --- |
| O=[N+]([O-])[CH-]OC=Cc1ccco1 | C | 347.8 |

OB(O)COC=CC(F)(F)F:

| ion formed | atom | deprotonation enthalpy (kcal/mol) |
| --- | --- | --- |
| [O-]B(O)COC=CC(F)(F)F | O | 348.0 |

OC=COCC(F)(F)F:

| ion formed | atom | deprotonation enthalpy (kcal/mol) |
| --- | --- | --- |
| [O-]C=COCC(F)(F)F | O | 347.5 |

OCC=COC[SiH3]:

| ion formed | atom | deprotonation enthalpy (kcal/mol) |
| --- | --- | --- |
| [O-]CC=COC[SiH3] | O | 373.9 |

C#CC(C=C)OC=C:

| ion formed | atom | deprotonation enthalpy (kcal/mol) |
| --- | --- | --- |
| [C-]#CC(C=C)OC=C | C | 368.0 |

C#CC(C=C)OC=CC(N)=O:

| ion formed | atom | deprotonation enthalpy (kcal/mol) |
| --- | --- | --- |
| C#CC(C=C)OC=CC([NH-])=O | N | 358.6 |
| [C-]#CC(C=C)OC=CC(N)=O | C | 358.9 |

C#CC=COC(C=C)C(=O)O:

| ion formed | atom | deprotonation enthalpy (kcal/mol) |
| --- | --- | --- |
| C#CC=COC(C=C)C(=O)[O-] | O | 330.1 |
| C#CC=CO[C-](C=C)C(=O)O | C | 343.4 |
| [C-]#CC=COC(C=C)C(=O)O | C | 355.9 |